Relaxed molecules: calculated positions (Å); atoms in no particular order

18
C7H10O
O 0.831 -1.064 -0.258
H -0.126 -1.638 1.474
H 0.115 -2.712 -1.881
C -1.153 -2.383 -0.238
C -0.362 -1.321 0.449
C 0.429 2.351 0.257
C -0.220 3.657 0.200
H 0.135 4.297 1.006
H -1.298 3.551 0.300
H -1.431 -3.734 -1.819
H 2.546 -0.027 -0.192
H 1.815 -0.312 1.392
C 1.603 -0.050 0.349
C -0.802 -2.976 -1.377
H -0.961 -0.406 0.526
H -0.012 4.151 -0.747
H -2.076 -2.658 0.258
C 0.966 1.271 0.301

Bonds of each atom but hydrogen, with their lengths:
O1: C5 1.410, C13 1.412
C4: C5 1.492, C14 1.331, H17 1.083
C5: O1 1.410, H2 1.099, C4 1.492, H15 1.096
C6: C7 1.459, C18 1.207
C7: C6 1.459, H8 1.089, H9 1.088, H16 1.088
C13: O1 1.412, H11 1.087, H12 1.096, C18 1.467
C14: H3 1.079, C4 1.331, H10 1.080
C18: C6 1.207, C13 1.467

Double bond: C4=C14
Triple bond: C6#C18

SMILES: C=CCOCC#CC

Atoms in the order of the SMILES: C14, C4, C5, O1, C13, C18, C6, C7


20
C7H11ClO
Cl 0.770 0.978 3.158
H -1.875 0.342 -3.323
C 1.269 -0.146 1.811
H -2.877 -0.798 -2.428
C 2.668 0.186 1.420
C -1.713 0.529 -1.167
C -0.840 -0.552 0.926
C 3.033 0.497 0.180
C -1.823 -0.314 0.064
H -2.467 1.316 -1.127
H 4.063 0.726 -0.046
H -1.139 -1.054 -2.532
C -1.912 -0.292 -2.439
H 2.313 0.530 -0.623
H 3.384 0.158 2.230
H -0.958 -1.167 1.808
H -0.741 1.019 -1.185
H -2.770 -0.797 0.272
H 1.198 -1.134 2.268
O 0.418 -0.028 0.736

Bonds of each atom but hydrogen, with their lengths:
Cl1: C3 1.824
C3: Cl1 1.824, C5 1.490, H19 1.091, O20 1.376
C5: C3 1.490, C8 1.329, H15 1.081
C6: C9 1.496, H10 1.091, C13 1.527, H17 1.089
C7: C9 1.329, H16 1.082, O20 1.376
C8: C5 1.329, H11 1.079, H14 1.079
C9: C6 1.496, C7 1.329, H18 1.083
C13: H2 1.088, H4 1.090, C6 1.527, H12 1.089
O20: C3 1.376, C7 1.376

Double bonds: C5=C8, C7=C9

SMILES: C=C[C@@H](Cl)O/C=C\CC

Atoms in the order of the SMILES: C8, C5, C3, Cl1, O20, C7, C9, C6, C13


29
C11H13BO4
C -0.013 -2.798 2.307
C -0.481 3.732 -1.626
O 1.180 2.085 -2.749
C 0.245 -4.077 1.826
O 0.535 1.783 -0.084
C -0.678 1.872 -0.154
C 0.288 -1.677 1.536
H 1.086 -0.988 -0.330
C 0.851 -1.856 0.273
C -0.034 -0.283 2.025
H -1.193 4.480 -1.958
H -2.219 -0.406 1.927
C 1.113 -3.134 -0.209
H 0.782 3.413 -4.718
O 0.210 3.790 -4.045
C 0.806 -4.249 0.567
C -1.377 0.132 1.504
H 0.192 4.192 -0.898
O -1.304 2.756 -0.929
B 0.346 3.145 -2.855
H -0.446 -2.668 3.291
H -2.692 1.225 0.294
H -0.073 -0.287 3.116
C -1.663 1.046 0.568
H 0.008 -4.939 2.435
H 1.007 -5.241 0.193
H 1.231 1.794 -1.829
H 0.734 0.414 1.706
H 1.553 -3.260 -1.187

Bonds of each atom but hydrogen, with their lengths:
C1: C4 1.391, C7 1.393, H21 1.083
C2: H11 1.085, H18 1.093, O19 1.455, B20 1.593
O3: B20 1.353, H27 0.966
C4: C1 1.391, C16 1.389, H25 1.082
O5: C6 1.218
C6: O5 1.218, O19 1.332, C24 1.474
C7: C1 1.393, C9 1.394, C10 1.512
C9: C7 1.394, H8 1.083, C13 1.391
C10: C7 1.512, C17 1.499, H23 1.092, H28 1.085
C13: C9 1.391, C16 1.393, H29 1.080
O15: H14 0.960, B20 1.360
C16: C4 1.389, C13 1.393, H26 1.079
C17: C10 1.499, H12 1.085, C24 1.339
O19: C2 1.455, C6 1.332
B20: C2 1.593, O3 1.353, O15 1.360
C24: C6 1.474, C17 1.339, H22 1.080

Double bonds: O5=C6, C17=C24
Aromatic bonds: C1:C4, C1:C7, C4:C16, C7:C9, C9:C13, C13:C16

SMILES: O=C(/C=C\Cc1ccccc1)OCB(O)O

Atoms in the order of the SMILES: O5, C6, C24, C17, C10, C7, C9, C13, C16, C4, C1, O19, C2, B20, O15, O3


23
C7H13NOSi
H 1.147 -3.438 0.189
C -1.852 -0.117 -0.901
C -0.218 0.999 1.227
H -1.103 0.415 1.470
H -2.590 0.188 -0.153
C -0.235 1.424 -0.203
C -1.203 -1.356 -0.459
H 0.984 -1.110 2.548
C 0.079 -3.541 0.373
C 0.784 2.870 -1.751
H 1.073 2.051 -2.406
H 1.891 -0.600 0.376
Si 1.326 -0.023 1.608
H 1.552 3.636 -1.726
H -0.200 1.889 1.857
O 0.661 2.414 -0.405
H -2.399 -0.313 -1.821
H -0.275 -4.426 -0.153
H 2.344 0.837 2.242
C -0.630 -2.349 -0.081
H -0.160 3.281 -2.102
N -0.910 0.965 -1.176
H -0.068 -3.696 1.441

Bonds of each atom but hydrogen, with their lengths:
C2: H5 1.094, C7 1.467, H17 1.088, N22 1.461
C3: H4 1.088, C6 1.492, Si13 1.890, H15 1.091
C6: C3 1.492, O16 1.350, N22 1.270
C7: C2 1.467, C20 1.207
C9: H1 1.089, H18 1.089, C20 1.459, H23 1.089
C10: H11 1.088, H14 1.085, O16 1.426, H21 1.088
Si13: C3 1.890, H8 1.477, H12 1.473, H19 1.476
O16: C6 1.350, C10 1.426
C20: C7 1.207, C9 1.459
N22: C2 1.461, C6 1.270

Double bond: C6=N22
Triple bond: C7#C20

SMILES: CC#CC/N=C(\C[SiH3])OC

Atoms in the order of the SMILES: C9, C20, C7, C2, N22, C6, C3, Si13, O16, C10


20
C7H8N2O3
H -0.988 1.809 -1.970
H -1.208 3.125 -0.790
N -4.398 2.805 -2.163
C -2.677 1.545 -0.649
H 1.287 -2.102 -0.278
O -0.334 1.481 -0.034
C -1.272 2.053 -0.949
H 2.786 -3.716 0.485
H 1.346 0.407 1.471
C -3.654 2.234 -1.488
O -0.346 -0.402 -1.268
C 2.599 -1.940 1.532
N 3.072 -3.189 1.286
H 3.771 -3.564 1.901
C 0.064 0.228 -0.325
O 2.961 -1.269 2.477
C 1.058 -0.247 0.662
H -2.734 0.475 -0.841
C 1.589 -1.463 0.543
H -2.920 1.726 0.398

Bonds of each atom but hydrogen, with their lengths:
N3: C10 1.156
C4: C7 1.524, C10 1.461, H18 1.089, H20 1.090
O6: C7 1.430, C15 1.347
C7: H1 1.087, H2 1.086, C4 1.524, O6 1.430
C10: N3 1.156, C4 1.461
O11: C15 1.206
C12: N13 1.358, O16 1.214, C19 1.492
N13: H8 1.001, C12 1.358, H14 1.004
C15: O6 1.347, O11 1.206, C17 1.479
O16: C12 1.214
C17: H9 1.079, C15 1.479, C19 1.332
C19: H5 1.083, C12 1.492, C17 1.332

Double bonds: O11=C15, C12=O16, C17=C19
Triple bond: N3#C10

SMILES: N#CCCOC(=O)/C=C/C(N)=O

Atoms in the order of the SMILES: N3, C10, C4, C7, O6, C15, O11, C17, C19, C12, N13, O16


27
C9H14O3S
S 1.373 -0.226 1.509
H 0.849 -2.591 -2.177
C -0.093 -2.312 -1.696
C -0.724 -1.191 -2.464
H 1.693 -0.538 -0.816
H -2.311 0.885 2.627
O -1.274 0.676 0.208
H 0.813 -2.652 0.246
C 0.793 -0.549 -0.193
O -0.346 2.572 1.002
H 0.318 1.466 -0.833
C -1.222 1.745 1.028
C -0.175 0.502 -0.721
C -2.390 1.746 1.965
H 3.016 1.360 2.033
H -3.317 1.652 1.404
C 0.160 -1.932 -0.241
H -0.785 -1.908 0.305
C 2.519 1.093 1.105
C -0.773 0.068 -2.026
H -2.386 2.661 2.546
H -0.732 -3.194 -1.749
H 3.244 0.711 0.389
H -1.264 0.835 -2.611
H 1.967 1.949 0.721
O 2.202 -1.403 1.874
H -1.157 -1.426 -3.429

Bonds of each atom but hydrogen, with their lengths:
S1: C9 1.827, C19 1.793, O26 1.485
C3: H2 1.094, C4 1.498, C17 1.525, H22 1.090
C4: C3 1.498, C20 1.334, H27 1.083
O7: C12 1.348, C13 1.450
C9: S1 1.827, H5 1.095, C13 1.523, C17 1.522
O10: C12 1.205
C12: O7 1.348, O10 1.205, C14 1.497
C13: O7 1.450, C9 1.523, H11 1.089, C20 1.500
C14: H6 1.089, C12 1.497, H16 1.088, H21 1.084
C17: C3 1.525, H8 1.087, C9 1.522, H18 1.092
C19: S1 1.793, H15 1.086, H23 1.088, H25 1.089
C20: C4 1.334, C13 1.500, H24 1.082
O26: S1 1.485

Double bonds: S1=O26, C4=C20, O10=C12

SMILES: CC(=O)O[C@@H]1C=CCC[C@@H]1[S@](C)=O

Atoms in the order of the SMILES: C14, C12, O10, O7, C13, C20, C4, C3, C17, C9, S1, C19, O26